Calculated conformers of O=C(N[C@H]1CC[C@@H]2CC[C@@H]21)c1ccccc1 (isolated molecules, atoms numbered as in the SMILES, hydrogens last, from a machine-learned potential, ±0.1 kcal/mol)

conformer	shape	ΔE (kcal/mol)
1	O1-C2-N3-C4 -3°; C2-N3-C4-C5 79°; O1-C2-C11-C12 22°	0.00
2	O1-C2-N3-C4 -3°; C2-N3-C4-C5 169°; O1-C2-C11-C12 19°	0.12
3	O1-C2-N3-C4 -5°; C2-N3-C4-C5 169°; O1-C2-C11-C12 18°	2.46
4	O1-C2-N3-C4 -1°; C2-N3-C4-C5 79°; O1-C2-C11-C12 -159°	2.57
5	O1-C2-N3-C4 5°; C2-N3-C4-C5 75°; O1-C2-C11-C12 156°	3.04